Distorted molecules: calculated positions (Å), relaxed positions (Å), forces (eV/Å, ±0.009) and work on the way back, half of force times distance (eV); atoms in the order of the SMILES, hydrogens last

**COC(=O)CC(=O)N(C)CNC(C)=O**

Positions:
C1 0.97 -3.56 2.17
O2 1.78 -2.66 1.26
C3 1.27 -1.56 0.88
O4 0.20 -1.09 1.22
C5 2.04 -0.88 -0.08
C6 1.50 0.64 -0.34
O7 1.87 1.65 0.26
N8 0.60 0.66 -1.55
C9 0.03 -0.55 -1.89
C10 -0.02 1.97 -1.57
N11 -0.79 2.35 -0.55
C12 -2.19 1.70 -0.28
C13 -2.70 2.04 1.16
O14 -2.68 1.13 -1.13
H15 0.90 -3.05 3.06
H16 0.23 -3.58 1.54
H17 1.52 -4.29 2.40
H18 3.20 -0.46 0.55
H19 2.46 -1.33 -0.93
H20 0.61 -1.42 -2.00
H21 -0.80 -0.86 -1.49
H22 -0.46 -0.35 -2.96
H23 -0.79 1.71 -2.40
H24 0.58 2.71 -1.62
H25 -0.29 2.72 0.47
H26 -2.32 2.96 1.57
H27 -2.29 1.21 1.77
H28 -3.75 2.08 1.07

Relaxed positions:
C1 0.93 -3.43 2.04
O2 1.74 -2.64 1.16
C3 1.22 -1.46 0.83
O4 0.15 -1.06 1.21
C5 2.16 -0.69 -0.08
C6 1.55 0.64 -0.46
O7 1.91 1.66 0.12
N8 0.60 0.66 -1.43
C9 -0.06 -0.53 -1.94
C10 -0.08 1.94 -1.58
N11 -0.86 2.30 -0.43
C12 -2.09 1.74 -0.23
C13 -2.66 1.92 1.15
O14 -2.67 1.12 -1.10
H15 0.77 -2.89 2.97
H16 -0.03 -3.64 1.58
H17 1.49 -4.34 2.22
H18 3.07 -0.49 0.47
H19 2.42 -1.31 -0.93
H20 0.65 -1.35 -2.03
H21 -0.89 -0.83 -1.30
H22 -0.45 -0.31 -2.93
H23 -0.75 1.86 -2.43
H24 0.66 2.71 -1.75
H25 -0.33 2.59 0.38
H26 -2.30 2.82 1.64
H27 -2.37 1.06 1.75
H28 -3.75 1.94 1.09

Forces:
C1 1.03 7.14 -1.47
O2 1.98 -3.06 1.66
C3 -2.45 0.78 0.07
O4 -0.62 -0.27 0.80
C5 5.28 6.48 1.67
C6 -0.40 -1.19 -2.36
O7 -0.78 -2.08 -1.08
N8 5.08 1.81 5.82
C9 -0.31 1.28 -6.47
C10 -5.25 -6.71 -3.76
N11 -4.22 1.05 8.84
C12 5.90 5.06 3.90
C13 1.53 -1.32 -1.49
O14 -2.88 -2.95 -3.47
H15 -1.28 1.51 1.81
H16 -4.82 -1.48 -1.80
H17 4.15 -6.32 0.61
H18 -3.24 -1.53 -1.60
H19 0.00 -0.87 -1.01
H20 1.50 -0.47 -0.16
H21 -4.48 -1.16 3.55
H22 1.33 -0.55 1.50
H23 1.28 1.67 0.41
H24 4.95 4.37 -1.92
H25 -1.68 -1.60 -4.16
H26 0.28 0.38 -0.23
H27 -0.71 0.32 -0.07
H28 -1.16 -0.28 0.42

Work:
C1 0.54
O2 -0.15
C3 0.10
O4 0.01
C5 0.93
C6 0.13
O7 0.05
N8 0.35
C9 0.19
C10 0.28
N11 0.65
C12 0.49
C13 0.12
O14 -0.05
H15 0.12
H16 0.64
H17 0.04
H18 0.30
H19 -0.01
H20 0.02
H21 0.52
H22 0.02
H23 0.14
H24 0.32
H25 0.32
H26 -0.03
H27 0.01
H28 0.02

Sum of the work: 6.06 eV. Energy above the relaxed shape: 6.47 eV

**C=CC/C=C\C=C\N**

Positions:
C1 -0.61 -0.95 -2.65
C2 0.68 -0.73 -2.42
C3 1.38 -0.76 -1.05
C4 0.50 -1.44 0.00
C5 -0.12 -0.78 0.98
C6 -0.11 0.65 1.20
C7 -0.76 1.22 2.23
N8 -0.73 2.57 2.56
H9 -1.29 -1.22 -1.86
H10 -1.02 -0.84 -3.65
H11 1.33 -0.45 -3.24
H12 1.70 0.15 -0.78
H13 2.26 -1.44 -1.19
H14 0.36 -2.52 -0.06
H15 -0.71 -1.36 1.69
H16 0.45 1.29 0.52
H17 -1.32 0.60 2.92
H18 -0.41 3.18 1.83
H19 -1.57 2.92 3.00

Relaxed positions:
C1 -0.61 -0.95 -2.65
C2 0.68 -0.73 -2.42
C3 1.35 -0.84 -1.07
C4 0.50 -1.44 0.00
C5 -0.12 -0.78 0.98
C6 -0.11 0.65 1.20
C7 -0.76 1.22 2.23
N8 -0.73 2.57 2.56
H9 -1.29 -1.22 -1.86
H10 -1.02 -0.84 -3.65
H11 1.33 -0.45 -3.24
H12 1.70 0.15 -0.78
H13 2.26 -1.44 -1.19
H14 0.36 -2.52 -0.06
H15 -0.71 -1.36 1.69
H16 0.45 1.29 0.52
H17 -1.32 0.60 2.92
H18 -0.41 3.18 1.83
H19 -1.57 2.92 3.00

Forces:
C1 0.04 -0.06 0.16
C2 0.42 0.58 0.44
C3 -1.65 -5.24 -1.45
C4 0.46 0.88 -0.13
C5 -0.11 -0.09 0.09
C6 0.01 0.01 0.02
C7 -0.02 -0.01 0.01
N8 -0.02 0.00 0.02
H9 -0.01 0.05 0.00
H10 0.03 -0.08 -0.04
H11 -0.02 -0.02 -0.06
H12 1.07 3.14 0.96
H13 -0.35 0.74 0.17
H14 0.14 0.08 -0.17
H15 -0.04 0.01 0.01
H16 0.00 0.00 0.00
H17 0.01 0.01 -0.01
H18 0.00 0.01 -0.02
H19 0.02 -0.01 0.00

Work:
C1 0.00
C2 0.00
C3 0.25
C4 0.00
C5 0.00
C6 0.00
C7 0.00
N8 0.00
H9 0.00
H10 0.00
H11 0.00
H12 0.00
H13 0.00
H14 0.00
H15 0.00
H16 0.00
H17 0.00
H18 0.00
H19 0.00

Sum of the work: 0.25 eV. Energy above the relaxed shape: 0.23 eV

**C#CC/C(CCOC)=N\O**

Positions:
C1 -1.76 -0.65 -3.01
C2 -1.56 -0.85 -1.82
C3 -1.32 -1.10 -0.39
C4 -0.89 0.10 0.36
C5 0.04 1.13 -0.27
C6 1.34 0.38 -0.67
O7 1.87 -0.41 0.29
C8 2.34 0.24 1.42
N9 -1.28 0.38 1.56
O10 -2.13 -0.61 2.06
H11 -1.91 -0.48 -4.04
H12 -2.26 -1.51 0.05
H13 -0.53 -1.85 -0.29
H14 0.26 1.87 0.45
H15 -0.44 1.57 -1.13
H16 1.14 -0.26 -1.56
H17 2.09 1.15 -1.03
H18 2.87 -0.48 1.99
H19 1.52 0.69 1.96
H20 3.01 1.05 1.07
H21 -2.31 -0.27 2.96

Relaxed positions:
C1 -1.74 -0.65 -2.99
C2 -1.56 -0.87 -1.82
C3 -1.33 -1.12 -0.40
C4 -0.92 0.12 0.35
C5 0.04 1.09 -0.27
C6 1.32 0.39 -0.71
O7 1.87 -0.45 0.28
C8 2.34 0.26 1.41
N9 -1.28 0.37 1.55
O10 -2.14 -0.61 2.07
H11 -1.91 -0.46 -4.02
H12 -2.23 -1.54 0.05
H13 -0.53 -1.86 -0.29
H14 0.23 1.88 0.45
H15 -0.42 1.53 -1.16
H16 1.13 -0.26 -1.56
H17 2.06 1.14 -1.01
H18 2.86 -0.46 2.04
H19 1.52 0.71 1.98
H20 3.04 1.04 1.11
H21 -2.34 -0.26 2.94

Forces:
C1 0.40 -0.31 1.92
C2 -0.26 0.37 -1.69
C3 -0.67 -0.82 -0.26
C4 -0.08 1.83 0.71
C5 0.00 -2.27 -0.14
C6 -0.15 1.87 -2.71
O7 0.14 -1.91 0.56
C8 -0.15 1.57 -0.85
N9 0.39 -0.35 -0.79
O10 -0.19 0.25 0.85
H11 -0.06 0.01 -0.13
H12 0.73 0.18 -0.21
H13 -0.16 -0.12 0.04
H14 0.09 0.97 0.86
H15 0.06 0.08 -0.28
H16 0.05 0.36 0.68
H17 -0.67 -0.63 0.43
H18 0.48 -0.56 0.74
H19 0.01 -0.02 0.40
H20 0.02 -0.17 0.42
H21 0.01 -0.31 -0.55

Work:
C1 0.02
C2 0.00
C3 0.01
C4 0.02
C5 0.05
C6 0.07
O7 0.04
C8 0.02
N9 0.01
O10 0.01
H11 0.00
H12 0.01
H13 0.00
H14 0.00
H15 0.00
H16 0.00
H17 0.02
H18 0.01
H19 0.00
H20 0.01
H21 0.00

Sum of the work: 0.28 eV. Energy above the relaxed shape: 0.28 eV

**NC(=O)CC(=S)OCC1CC1**

Positions:
N1 0.13 -1.27 -3.70
C2 0.59 -0.38 -3.10
O3 1.77 0.12 -3.47
C4 -0.34 0.65 -2.27
C5 -0.58 -0.24 -1.24
S6 -1.84 -1.21 -1.20
O7 0.16 0.34 -0.06
C8 -0.17 -0.44 1.19
C9 0.49 0.29 2.23
C10 0.25 1.43 2.91
C11 0.06 0.20 3.65
H12 -0.74 -1.81 -3.41
H13 0.86 -2.11 -4.14
H14 0.48 1.35 -2.31
H15 -1.28 0.78 -2.75
H16 -1.34 -0.28 1.44
H17 -0.13 -1.53 1.12
H18 1.68 0.04 2.15
H19 -0.74 2.10 2.41
H20 0.77 2.19 2.96
H21 0.91 0.12 4.55
H22 -0.83 -0.39 3.90

Relaxed positions:
N1 0.09 -1.42 -3.75
C2 0.66 -0.30 -3.26
O3 1.79 0.05 -3.52
C4 -0.25 0.56 -2.38
C5 -0.72 -0.15 -1.15
S6 -1.96 -1.23 -1.12
O7 0.00 0.20 -0.10
C8 -0.27 -0.42 1.17
C9 0.63 0.20 2.18
C10 0.21 1.50 2.81
C11 0.15 0.23 3.60
H12 -0.78 -1.75 -3.37
H13 0.68 -2.06 -4.25
H14 0.32 1.44 -2.10
H15 -1.12 0.85 -2.97
H16 -1.32 -0.26 1.41
H17 -0.10 -1.49 1.06
H18 1.69 0.05 2.02
H19 -0.72 1.93 2.48
H20 0.99 2.21 3.05
H21 0.88 0.07 4.38
H22 -0.83 -0.19 3.81

Forces:
N1 -4.33 -16.23 -6.85
C2 8.91 13.53 1.63
O3 -3.64 -1.91 2.46
C4 2.46 -1.34 -3.93
C5 0.42 3.13 6.73
S6 -0.46 -1.59 0.49
O7 -2.22 -4.33 -0.90
C8 -4.43 2.27 -1.21
C9 7.90 -6.23 -1.19
C10 -11.55 1.14 -2.11
C11 2.39 -1.29 4.50
H12 1.13 1.52 -0.21
H13 -2.42 3.70 1.27
H14 -0.68 1.03 1.11
H15 0.05 0.73 -0.91
H16 1.99 -0.23 -0.97
H17 0.99 0.31 -0.18
H18 -2.49 0.69 0.09
H19 1.86 -2.24 1.56
H20 6.30 6.47 1.64
H21 -2.27 -0.30 -2.76
H22 0.07 1.18 -0.25

Work:
N1 1.48
C2 0.72
O3 -0.03
C4 0.39
C5 0.41
S6 0.06
O7 0.50
C8 0.26
C9 0.86
C10 0.38
C11 -0.02
H12 0.02
H13 0.24
H14 0.22
H15 0.13
H16 0.03
H17 0.03
H18 -0.01
H19 0.26
H20 0.83
H21 0.28
H22 0.13

Sum of the work: 7.15 eV. Energy above the relaxed shape: 7.65 eV

**COC[C@H]1COC(=O)[C@@H]1CC(=O)O**

Positions:
C1 -1.78 -1.79 -1.45
O2 -0.72 -1.45 -0.51
C3 0.28 -0.94 -1.12
C4 1.31 -0.28 0.10
C5 2.62 0.17 -0.54
O6 2.98 1.22 0.46
C7 1.79 1.56 1.12
O8 2.05 2.44 2.01
C9 0.59 0.95 0.61
C10 -0.43 0.95 1.58
C11 -1.88 0.80 0.81
O12 -2.11 1.25 -0.27
O13 -2.79 0.30 1.57
H14 -1.48 -2.64 -2.10
H15 -2.47 -2.35 -0.90
H16 -2.20 -1.09 -1.79
H17 0.87 -1.72 -1.61
H18 0.04 -0.23 -1.92
H19 1.43 -0.99 0.74
H20 3.33 -0.58 -0.47
H21 2.51 0.61 -1.49
H22 0.31 1.82 -0.32
H23 -0.48 -0.03 2.29
H24 -0.48 1.90 2.27
H25 -3.61 0.44 1.04

Relaxed positions:
C1 -1.77 -1.88 -1.40
O2 -0.78 -1.50 -0.46
C3 0.35 -0.95 -1.09
C4 1.20 -0.32 -0.02
C5 2.59 0.12 -0.47
O6 3.00 1.10 0.50
C7 1.92 1.62 1.13
O8 2.01 2.44 1.99
C9 0.67 0.99 0.55
C10 -0.49 0.92 1.52
C11 -1.81 0.87 0.81
O12 -2.03 1.28 -0.30
O13 -2.78 0.36 1.59
H14 -1.37 -2.59 -2.13
H15 -2.58 -2.34 -0.84
H16 -2.15 -1.00 -1.93
H17 0.91 -1.73 -1.63
H18 0.05 -0.18 -1.82
H19 1.31 -1.04 0.80
H20 3.32 -0.68 -0.46
H21 2.56 0.58 -1.45
H22 0.37 1.64 -0.29
H23 -0.41 0.06 2.19
H24 -0.49 1.82 2.15
H25 -3.60 0.42 1.09

Forces:
C1 6.78 -11.30 5.49
O2 -5.39 -1.89 1.51
C3 6.24 1.91 -0.39
C4 -4.22 1.92 -8.93
C5 -1.72 1.54 3.16
O6 -1.79 -1.00 -0.96
C7 6.42 6.33 3.99
O8 -2.65 -3.43 -2.75
C9 2.31 2.71 -3.19
C10 -5.46 -2.01 2.89
C11 4.11 2.09 0.66
O12 0.00 0.22 -1.24
O13 -2.54 -1.11 1.24
H14 0.49 1.23 -0.41
H15 -1.35 -0.46 1.51
H16 -5.38 10.45 -5.54
H17 0.37 -0.20 -0.27
H18 0.09 0.54 0.41
H19 0.66 -4.11 4.17
H20 1.40 -1.17 -0.24
H21 -0.04 0.40 -1.03
H22 0.54 -2.82 2.21
H23 0.65 2.33 -1.40
H24 0.20 -1.83 -1.45
H25 0.25 -0.34 0.53

Work:
C1 0.68
O2 0.25
C3 0.20
C4 0.73
C5 0.10
O6 0.02
C7 0.63
O8 0.08
C9 0.24
C10 0.11
C11 0.22
O12 0.02
O13 -0.03
H14 0.06
H15 0.12
H16 0.72
H17 0.01
H18 0.03
H19 0.19
H20 0.05
H21 -0.03
H22 0.30
H23 0.20
H24 0.16
H25 0.02

Sum of the work: 5.08 eV. Energy above the relaxed shape: 5.03 eV